Tautomers, calculated (isolated molecules, 298.15 K, machine-learned potential, ±2 kJ/mol)

tautomer A	tautomer B	ΔH (A to B) (kJ/mol)	ΔG (A to B) (kJ/mol)
C=CCOC(=O)C(O)NC(C)=O	C=CCOC(O)C(=O)NC(=C)O	95.1	97.6
C=CCOC(=O)C(O)NC(C)=O	C=CCOC(=O)C(O)N=C(C)O	48.7	49.9
C=CCOC(=O)C(O)NC(C)=O	C=CCOC(O)C(=O)NC(C)=O	22.0	22.8
C=CCOC(=O)C(O)NC(C)=O	C=CCOC(O)C(O)=NC(=C)O	152.5	155.0
C=CCOC(=O)C(O)OC(C)=O	C=CCOC(O)=C(O)OC(=C)O	236.0	235.6
C=CCOC(=O)C(O)OC(C)=O	C=CCOC(O)C(=O)OC(=C)O	128.4	129.7
C=CCOC(=O)C(O)OC(C)=O	C=CCOC(O)C(=O)OC(C)=O	48.4	47.7
C=CCOC(=O)C(O)OC(C)=O	C=CCOC(O)=C(O)OC(C)=O	128.7	128.3
C=CCOC(=O)C(O)S	C=CCOC(O)C(O)=S	52.2	54.4
C=CCOC(=O)C(O)S	C=CCOC(O)=C(O)S	113.9	112.2
C=CCOC(=O)C(O)S	C=CCOC(O)C(=O)S	35.8	37.6
C=CCOC(=O)C(O)S(C)(=O)=O	C=CCOC(O)C(=O)S(C)(=O)=O	89.8	88.8
C=CCOC(=O)C(O)S(C)(=O)=O	C=CCOC(O)=C(O)S(C)(=O)=O	90.8	89.9
C=CCOC(=O)C(O)SC	C=CCOC(O)=C(O)SC	106.1	102.0
C=CCOC(=O)C(O)SC	C=CCOC(O)C(=O)SC	30.2	27.4
CC(=O)C(O)C(=O)OCC(=O)O	C=C(O)C(=O)C(O)OC=C(O)O	188.0	191.8
CC(=O)C(O)C(=O)OCC(=O)O	CC(O)=C(O)C(=O)OCC(=O)O	8.8	8.5
CC(=O)C(O)C(=O)OCC(=O)O	CC(=O)C(O)=C(O)OC=C(O)O	157.1	157.8
CC(=O)C(O)C(=O)OCC(=O)O	CC(=O)C(O)C(=O)OC=C(O)O	102.2	101.7
CC(=O)C(O)C(=O)OCC(N)=O	CC(=O)C(=O)C(O)OC=C(N)O	171.9	170.7
CC(=O)C(O)C(=O)OCC(N)=O	CC(=O)C(O)C(=O)OCC(=N)O	57.9	58.1
CC(=O)C(O)C(=O)OCC(N)=O	CC(=O)C(=O)C(O)OCC(N)=O	76.7	74.5
CC(=O)C(O)C(=O)OCC(N)=O	CC(O)=C(O)C(=O)OC=C(N)O	119.5	119.1
CC(=O)C(O)C(=O)OCC=O	CC(O)C(=O)C(=O)OCC=O	31.8	30.8
CC(=O)C(O)C(=O)OCC=O	CC(=O)C(=O)C(O)OCC=O	77.0	77.2
CC(=O)C(O)C(=O)OCC=O	CC(O)=C(O)C(=O)OCC=O	9.9	8.8
CC(=O)C(O)C(=O)OCC=O	CC(=O)C(O)=C(O)OC=CO	77.7	75.5
CC(=O)C(O)C(=O)OCN(C)C	C=C(O)C(O)=C(O)OCN(C)C	141.5	146.4
CC(=O)C(O)C(=O)OCN(C)C	CC(=O)C(O)=C(O)OCN(C)C	43.6	43.9
CC(=O)C(O)C(=O)OCN(C)C	CC(O)C(=O)C(=O)OCN(C)C	23.0	22.5
CC(=O)C(O)C(=O)OCN(C)C	CC(=O)C(=O)C(O)OCN(C)C	64.7	70.6
CC(=O)C(O)C(=O)OCS(C)(=O)=O	C=C(O)C(=O)C(O)OCS(C)(=O)=O	78.6	81.2
CC(=O)C(O)C(=O)OCS(C)(=O)=O	CC(=O)C(=O)C(O)OCS(C)(=O)=O	68.0	65.6
CC(=O)C(O)C(=O)OCS(C)(=O)=O	C=C(O)C(O)=C(O)OCS(C)(=O)=O	139.4	142.2
CC(=O)C(O)C(=O)OCS(C)(=O)=O	CC(O)C(=O)C(=O)OCS(C)(=O)=O	34.2	31.8
CC(=O)C(O)C(=O)OC[N+](=O)[O-]	CC(=O)C(=O)C(O)OC[N+](=O)[O-]	65.3	65.9
CC(=O)C(O)C(=O)OC[N+](=O)[O-]	CC(=O)C(O)=C(O)OC[N+](=O)[O-]	66.1	67.5
CC(=O)C(O)C(=O)OC[N+](=O)[O-]	C=C(O)C(=O)C(O)OC=[N+]([O-])O	145.1	146.7
CC(=O)C(O)C(=O)OC[N+](=O)[O-]	CC(O)C(=O)C(=O)OC[N+](=O)[O-]	34.1	33.8
CC(=O)COC(=O)C(C)O	CC(O)=COC(O)=C(C)O	144.2	144.3
CC(=O)COC(=O)C(C)O	CC(=O)COC(O)=C(C)O	102.1	103.1
CC(=O)COC(=O)C(C)O	C=C(O)C(O)OCC(C)=O	104.6	106.8
CC(=O)COC(=O)C(C)O	C=C(O)C(O)OC=C(C)O	143.4	145.9